## Cross cut from diamond, C10H16, heated, 1.5 ps at each temperature, calculated

| temperature (K) | bonds left from before heating | pieces | outcome |
| --- | --- | --- | --- |
| 300 | 100% | 1 | holds its shape |
| 700 | 100% | 1 | holds its shape |
| 1100 | 100% | 1 | holds its shape |
| 1600 | 100% | 1 | holds its shape |
| 2200 | 100% | 1 | holds its shape |

Relaxed (Å):
C -1.77 -1.78 -0.00
C -0.89 -2.67 -0.89
C -0.88 -0.89 0.88
C -0.01 -3.55 -0.00
C 0.00 -1.78 -1.77
C 0.00 -1.78 1.76
C 0.01 -0.02 -0.01
C 0.88 -2.67 0.88
C 0.89 -0.90 -0.89
C 1.77 -1.79 -0.00
H -2.41 -1.15 -0.63
H -2.42 -2.40 0.62
H -1.52 -3.29 -1.52
H -1.51 -0.26 1.51
H 0.61 -4.20 -0.62
H -0.63 -4.20 0.62
H 0.62 -2.41 -2.42
H -0.62 -1.16 -2.42
H 0.62 -1.16 2.41
H -0.63 -2.40 2.41
H 0.63 0.63 0.62
H -0.61 0.63 -0.63
H 1.51 -3.30 1.52
H 1.52 -0.28 -1.52
H 2.42 -1.17 0.62
H 2.41 -2.42 -0.62

## Ladder cut from germanium, Ge16H26, heated, 1.5 ps at each temperature

temperature (K): 300, 700, 1100, 1600, 2200
bonds left from before heating: 100%, 100%, 100%, 100%, 100%
pieces: 1, 1, 1, 1, 1
outcome: holds its shape, bends but holds, holds its shape, holds its shape, bends but holds

## Mushroom cut from table salt, Na17Cl17, heated, 1.5 ps at each temperature

temperature (K),bonds left from before heating,pieces,outcome
300,96%,1,bends but holds
700,88%,1,bends but holds
1100,78%,1,rearranges
1600,40%,2,loses its order and sheds a piece
2200,28%,1,loses its order

Pieces at the end of 1600 K: Na16Cl16 and NaCl

Relaxed (Å):
Cl (-5.95, -0.09, 9.50); Na (-4.11, 0.56, 11.33); Na (-4.98, 2.11, 8.37); Cl (-4.83, 3.10, 10.81); Cl (-2.48, -3.10, 6.93); Na (-1.96, -3.96, 9.35); Cl (-3.21, -2.28, 2.29); Na (-3.26, -1.66, 4.78); Cl (-4.05, 0.40, 6.28); Na (-4.17, -1.43, 8.27); Cl (-2.87, -1.91, 10.61); Cl (-2.48, 3.66, 7.79); Na (-2.38, 3.75, 10.65); Na (-1.19, 5.23, 6.03); Na (0.02, -1.92, 7.08); Cl (0.53, -3.26, 9.36); Na (-0.88, -1.51, 2.25); Cl (-0.42, -0.71, 4.67); Na (-1.73, 1.53, 6.26); Cl (0.07, 0.69, 8.15); Na (-0.42, -0.79, 10.58); Cl (-1.44, 1.39, 11.67); Na (1.50, 0.79, 5.69); Cl (0.26, 3.09, 5.33); Na (0.29, 3.62, 8.18); Cl (-0.02, 4.79, 11.08); Cl (0.62, 6.27, 7.48); Na (1.85, 5.92, 9.70); Cl (2.98, -1.03, 7.08); Na (2.85, -2.19, 9.51); Na (2.76, 0.94, 8.83); Cl (2.25, -0.19, 11.12); Cl (2.74, 3.41, 9.39); Na (1.04, 2.37, 11.47)

## Rocket cut from potassium bromide, K17Br17, heated, 1.5 ps at each temperature

temperature (K)  bonds left from before heating  pieces  outcome
300              100%                            1       bends but holds
700              96%                             1       bends but holds
1100             86%                             1       bends but holds
1600             65%                             1       loses its order
2200             42%                             2       loses its order and sheds a piece

Pieces at the end of 2200 K: K16Br16 and KBr

## Table cut from table salt, Na19Cl19

Root-mean-square spreads of the atoms along three axes (Å): as cut 4.4 × 3.9 × 3.4, relaxed 4.9 × 3.2 × 1.4

Energy released: 9.8 eV, ±2%

## Tree cut from calcium oxide, Ca12O12

Root-mean-square spreads of the atoms along three axes (Å): as cut 3.0 × 2.2 × 1.7, relaxed 2.1 × 1.8 × 1.6

Energy released: 31.0 eV, ±2%